Electron affinities of radicals, computed (isolated molecules, 298.15 K, ±0.02 eV):

radical	anion	electron affinity (eV)
N#Cc1c[nH]c([O])n1	N#Cc1c[nH]c([O-])n1	2.896
N#CC1=C[N]C(O)=N1	N#Cc1c[n-]c(O)n1	3.252